# Heats of reaction, computed (isolated molecules, 298.15 K, machine-learned potential, ±0.6 kcal/mol)

reaction: type, heat of reaction (kcal/mol), Gibbs energy of reaction (kcal/mol)
COc1ccccn1 (2-methoxypyridine) + ClCl (chlorine) -> ClCOc1ccccn1 + Cl (hydrogen chloride): chlorination of a saturated carbon, -29.5, -29.0
COc1ccccn1 (2-methoxypyridine) + ClCl (chlorine) -> COc1cc(Cl)ccn1 + Cl (hydrogen chloride): chlorination of the aromatic ring, -29.3, -28.8
COc1ccccn1 (2-methoxypyridine) + ClCl (chlorine) -> COc1ncccc1Cl + Cl (hydrogen chloride): chlorination of the aromatic ring, -27.1, -26.6
COc1ccccn1 (2-methoxypyridine) + O[N+](=O)[O-] (nitric acid) -> COc1cccc([N+](=O)[O-])n1 + O (water): nitration of the aromatic ring with nitric acid, -29.4, -28.1